Computed conformers of COCO[C@]1(S(C)(=O)=O)CC[C@](C)(O)[C@H]1N (gas phase, atoms numbered as in the SMILES, hydrogens last, from a machine-learned potential, ±0.4 kJ/mol)

| conformer | shape | relative energy (kJ/mol) |
| --- | --- | --- |
| 1 | C1-O2-C3-O4 77°; O2-C3-O4-C5 65°; C3-O4-C5-S6 -121°; O4-C5-S6-C7 -58°; C11-C12-O14-H32 -173° | 0.00 |
| 2 | C1-O2-C3-O4 64°; O2-C3-O4-C5 84°; C3-O4-C5-S6 83°; O4-C5-S6-C7 32°; C11-C12-O14-H32 178° | 4.04 |
| 3 | C1-O2-C3-O4 163°; O2-C3-O4-C5 -103°; C3-O4-C5-S6 62°; O4-C5-S6-C7 46°; C11-C12-O14-H32 -173° | 6.89 |
| 4 | C1-O2-C3-O4 69°; O2-C3-O4-C5 121°; C3-O4-C5-S6 -65°; O4-C5-S6-C7 -45°; C11-C12-O14-H32 -52°; hydrogen bond O14-H···O4 2.00 Å; hydrogen bond N16-H···O8 2.29 Å | 7.38 |
| 5 | C1-O2-C3-O4 -68°; O2-C3-O4-C5 -126°; C3-O4-C5-S6 74°; O4-C5-S6-C7 32°; C11-C12-O14-H32 76° | 11.05 |